Calculated vibrations of C#CCC(F)(F)F, C4H3F3 (gas phase, harmonic)

Vibrational wavenumbers, cm⁻¹: 79, 130, 318, 324, 354, 435, 541, 550, 660, 674, 684, 852, 933, 992, 1154, 1188, 1296, 1324, 1402, 1470, 2195, 3078, 3130, 3465
Zero-point energy: 38.9 kcal/mol
Entropy at 298.15 K (vibrations below 60 cm^-1 counted as 60): 341.0 J/(mol K)
Rotational constants (GHz): 5.238, 1.775, 1.743